Computed conformers (gas phase, atoms numbered as in the SMILES, hydrogens last, machine-learned potential, ±0.004 eV)

O=S(=O)(c1nc2c(o1)CCC2)[C@]12CNCS[C@H]1OCCCOC2:

conformer	shape	energy above the lowest (eV)
1	O1-S2-C4-N5 174°; O1-S2-C12-C13 -59°	0.000
2	O1-S2-C4-N5 -146°; O1-S2-C12-C13 -29°; S2 on C12 axial; C23 on C12 equatorial; O18 on C17 axial	0.050
3	O1-S2-C4-N5 -171°; O1-S2-C12-C13 172°; S2 on C12 axial; C23 on C12 equatorial; O18 on C17 axial; hydrogen bond N14-H···O3 2.19 Å	0.097
4	O1-S2-C4-N5 43°; O1-S2-C12-C13 71°	0.120
5	O1-S2-C4-N5 22°; O1-S2-C12-C13 -174°; S2 on C12 axial; C23 on C12 equatorial; O18 on C17 axial; hydrogen bond N14-H···O3 2.26 Å	0.136

O=S(=O)(c1nc2c(o1)CCC2)[C@]12CNCS[C@@H]1OCCCOC2:

conformer	shape	energy above the lowest (eV)
1	O1-S2-C4-N5 -33°; O1-S2-C12-C13 -81°; S2 on C12 axial; C23 on C12 equatorial; O18 on C17 equatorial; hydrogen bond N14-H···O3 2.23 Å	0.000
2	O1-S2-C4-N5 -163°; O1-S2-C12-C13 51°; S2 on C12 axial; C23 on C12 equatorial; O18 on C17 equatorial; hydrogen bond N14-H···O1 2.23 Å	0.012
3	O1-S2-C4-N5 163°; O1-S2-C12-C13 -170°; S2 on C12 axial; C23 on C12 equatorial; O18 on C17 equatorial; hydrogen bond N14-H···N5 2.20 Å	0.064
4	O1-S2-C4-N5 -165°; O1-S2-C12-C13 50°; S2 on C12 axial; C23 on C12 equatorial; O18 on C17 equatorial; hydrogen bond N14-H···O1 2.22 Å	0.115
5	O1-S2-C4-N5 31°; O1-S2-C12-C13 -35°; S2 on C12 axial; C23 on C12 equatorial; O18 on C17 equatorial; hydrogen bond N14-H···N5 2.27 Å	0.125

C[C@H](c1snnc1[N+](=O)[O-])[C@H]1N[C@H]2OCCCC[C@@H]2O1:

conformer	shape	energy above the lowest (eV)
1	C1-C2-C3-S4 -32°; N6-C7-N8-O9 -40°; C1-C2-C11-N12 60°	0.000
2	C1-C2-C3-S4 -39°; N6-C7-N8-O9 141°; C1-C2-C11-N12 61°	0.015
3	C1-C2-C3-S4 -85°; N6-C7-N8-O9 154°; C1-C2-C11-N12 -61°	0.051
4	C1-C2-C3-S4 -45°; N6-C7-N8-O9 -155°; C1-C2-C11-N12 180°; hydrogen bond N12-H···O9 2.24 Å	0.061
5	C1-C2-C3-S4 -38°; N6-C7-N8-O9 24°; C1-C2-C11-N12 -61°	0.095